**Conformers, calculated (isolated molecules, atoms numbered as in the SMILES, hydrogens last, ±0.1 kcal/mol)**

**C=CC[C@@H]1NC(=O)[C@H]1Oc1ccccc1**

{"conformer": "1", "shape": "C1-C2-C3-C4 113°; C2-C3-C4-N5 -68°; C6-C8-O9-C10 -88°; C8-O9-C10-C11 23°", "relative_energy_kcal_per_mol": 0.00}
{"conformer": "2", "shape": "C1-C2-C3-C4 119°; C2-C3-C4-N5 172°; C6-C8-O9-C10 -89°; C8-O9-C10-C11 -152°", "relative_energy_kcal_per_mol": 0.77}
{"conformer": "3", "shape": "C1-C2-C3-C4 -113°; C2-C3-C4-N5 -68°; C6-C8-O9-C10 -89°; C8-O9-C10-C11 25°", "relative_energy_kcal_per_mol": 0.80}
{"conformer": "4", "shape": "C1-C2-C3-C4 117°; C2-C3-C4-N5 51°; C6-C8-O9-C10 -88°; C8-O9-C10-C11 -159°", "relative_energy_kcal_per_mol": 0.83}

**C=CC[C@@H]1NC(=O)[C@H]1S(C)(=O)=O**

{"conformer": "1", "shape": "C1-C2-C3-C4 111°; C2-C3-C4-N5 -68°; C6-C8-S9-C10 -65°", "relative_energy_kcal_per_mol": 0.00}
{"conformer": "2", "shape": "C1-C2-C3-C4 116°; C2-C3-C4-N5 52°; C6-C8-S9-C10 -66°", "relative_energy_kcal_per_mol": 0.42}
{"conformer": "3", "shape": "C1-C2-C3-C4 -120°; C2-C3-C4-N5 170°; C6-C8-S9-C10 -66°", "relative_energy_kcal_per_mol": 0.63}
{"conformer": "4", "shape": "C1-C2-C3-C4 123°; C2-C3-C4-N5 174°; C6-C8-S9-C10 -64°", "relative_energy_kcal_per_mol": 0.71}
{"conformer": "5", "shape": "C1-C2-C3-C4 -6°; C2-C3-C4-N5 -71°; C6-C8-S9-C10 -65°", "relative_energy_kcal_per_mol": 0.72}

**C=CC[C@@H]1NC(=O)[C@H]1c1ccc([N+](=O)[O-])cc1**

{"conformer": "1", "shape": "C1-C2-C3-C4 112°; C2-C3-C4-N5 -67°; C6-C8-C9-C10 145°; C11-C12-N13-O14 179°", "relative_energy_kcal_per_mol": 0.00}
{"conformer": "2", "shape": "C1-C2-C3-C4 -112°; C2-C3-C4-N5 176°; C6-C8-C9-C10 -32°; C11-C12-N13-O14 -1°", "relative_energy_kcal_per_mol": 0.02}
{"conformer": "3", "shape": "C1-C2-C3-C4 -117°; C2-C3-C4-N5 174°; C6-C8-C9-C10 10°; C11-C12-N13-O14 1°", "relative_energy_kcal_per_mol": 0.04}
{"conformer": "4", "shape": "C1-C2-C3-C4 113°; C2-C3-C4-N5 169°; C6-C8-C9-C10 139°; C11-C12-N13-O14 -1°", "relative_energy_kcal_per_mol": 0.15}
{"conformer": "5", "shape": "C1-C2-C3-C4 118°; C2-C3-C4-N5 53°; C6-C8-C9-C10 145°; C11-C12-N13-O14 179°", "relative_energy_kcal_per_mol": 0.73}

**CC#C[C@@H]1C(=O)N[C@H]1C(C)=O**

{"conformer": "1", "shape": "N7-C8-C9-C10 179°", "relative_energy_kcal_per_mol": 0.00}
{"conformer": "2", "shape": "N7-C8-C9-C10 179°", "relative_energy_kcal_per_mol": 0.02}
{"conformer": "3", "shape": "N7-C8-C9-C10 27°", "relative_energy_kcal_per_mol": 1.04}
{"conformer": "4", "shape": "N7-C8-C9-C10 -30°", "relative_energy_kcal_per_mol": 2.30}

**CC#C[C@@H]1C(=O)N[C@@H]1C(F)F**

{"conformer": "1", "shape": "N7-C8-C9-F10 180°", "relative_energy_kcal_per_mol": 0.00}
{"conformer": "2", "shape": "N7-C8-C9-F10 76°", "relative_energy_kcal_per_mol": 1.46}
{"conformer": "3", "shape": "N7-C8-C9-F10 -53°", "relative_energy_kcal_per_mol": 3.85}

**CC#C[C@@H]1C(=O)N[C@@H]1[C@@H]1CO1**

{"conformer": "1", "shape": "N7-C8-C9-C10 153°", "relative_energy_kcal_per_mol": 0.00}
{"conformer": "2", "shape": "N7-C8-C9-C10 34°", "relative_energy_kcal_per_mol": 1.97}
{"conformer": "3", "shape": "N7-C8-C9-C10 -84°", "relative_energy_kcal_per_mol": 4.89}